Computed enthalpies of isomers (gas phase, 298.15 K, machine-learned potential, ±0.3 kcal/mol)

C11H12BN5O6S

isomer,enthalpy above the lowest of these (kcal/mol)
O=S(=O)(N[C@@H]1[C@@H](/C=C\c2ncco2)O[C@H]1B(O)O)c1ncncn1,0.0
O=S(=O)(N[C@@H]1[C@@H](B(O)O)O[C@@H]1/C=C\c1ncco1)c1ncncn1,4.3
O=S(=O)(N[C@@H]1[C@@H](B(O)O)O[C@@H]1/C=C/c1ncco1)c1ncncn1,5.4
O=S(=O)(N[C@@H]1[C@@H](/C=C/c2ncco2)O[C@H]1B(O)O)c1ncncn1,4.7

C10H9NO4S

isomer,enthalpy above the lowest of these (kcal/mol)
COC(=O)[C@@H]1C(=O)NC(=O)[C@@H]1c1cccs1,1.1
COC(=O)[C@@H]1C(=O)NC(=O)[C@H]1c1cccs1,0.0